Computed positions (Å), relaxed molecules. Atoms in the order of the SMILES, hydrogens last

## CC(=O)O[C@H]1CCC[C@H]1N=[N+]=[N-]

Double bonds: C2=O3, N10=N11, N11=N12

Angles: C1–C2–O3 126°, C1–C2–O4 111°, O3–C2–O4 123°, C2–O4–C5 116°, O4–C5–C6 109°, O4–C5–C9 114°, C6–C5–C9 104°, C5–C6–C7 105°, C6–C7–C8 106°, C7–C8–C9 105°, C5–C9–C8 101°, C5–C9–N10 111°, C8–C9–N10 108°, C9–N10–N11 114°, N10–N11–N12 174°

Positions:
C1 -2.611 2.047 0.903
C2 -2.029 0.842 0.232
O3 -2.604 -0.193 0.014
O4 -0.731 1.049 -0.082
C5 -0.050 -0.052 -0.691
C6 1.270 0.430 -1.278
C7 2.201 -0.803 -1.230
C8 1.392 -1.907 -0.518
C9 0.348 -1.157 0.290
N10 1.024 -0.585 1.475
N11 0.263 -0.089 2.307
N12 -0.337 0.380 3.149
H13 -2.150 2.151 1.886
H14 -2.386 2.943 0.331
H15 -3.682 1.918 1.013
H16 -0.701 -0.493 -1.446
H17 1.140 0.829 -2.281
H18 1.653 1.230 -0.646
H19 3.101 -0.571 -0.667
H20 2.510 -1.121 -2.223
H21 2.003 -2.551 0.111
H22 0.878 -2.534 -1.246
H23 -0.500 -1.767 0.597

## COc1ccc(/C=N\C(=O)CC#N)cc1

Double bonds: C7=N8, C9=O10
Triple bond: C12#N13
Aromatic bonds: C3:C4, C3:C15, C4:C5, C5:C6, C6:C14, C14:C15

Angles: C1–O2–C3 117°, O2–C3–C4 124°, O2–C3–C15 116°, C4–C3–C15 120°, C3–C4–C5 119°, C4–C5–C6 122°, C5–C6–C7 117°, C5–C6–C14 119°, C7–C6–C14 124°, C6–C7–N8 129°, C7–N8–C9 127°, N8–C9–O10 125°, N8–C9–C11 114°, O10–C9–C11 120°, C9–C11–C12 114°, C11–C12–N13 179°, C6–C14–C15 120°, C3–C15–C14 120°

C7=N8 Z: C6 and C9 on the same side

Positions:
C1 2.687 -3.408 0.550
O2 2.354 -2.427 -0.418
C3 1.604 -1.382 -0.005
C4 1.160 -1.200 1.303
C5 0.397 -0.078 1.607
C6 0.051 0.854 0.632
C7 -0.806 1.967 1.042
N8 -1.511 2.751 0.327
C9 -1.683 2.709 -1.040
O10 -1.067 3.375 -1.836
C11 -2.901 1.896 -1.492
C12 -3.151 0.699 -0.696
N13 -3.330 -0.249 -0.061
C14 0.521 0.664 -0.677
C15 1.288 -0.438 -0.989
H16 3.279 -2.976 1.357
H17 1.790 -3.873 0.959
H18 3.276 -4.152 0.025
H19 1.395 -1.910 2.079
H20 0.051 0.063 2.622
H21 -0.864 2.129 2.116
H22 -2.752 1.631 -2.536
H23 -3.772 2.550 -1.432
H24 0.317 1.395 -1.446
H25 1.666 -0.591 -1.990